Bond dissociation enthalpies of C#CCC=CCOC=C, computed (isolated molecules, 298.15 K, ±0.5 kcal/mol)

bond: radicals formed; bond dissociation enthalpy (kcal/mol)
- C-C: [C]#C + [CH2]C=CCOC=C; 110.5
- C-C: C#C[CH2] + [CH]=CCOC=C; 90.4
- C-C: [CH]=CCC#C + [CH2]OC=C; 100.3
- C-O: C#CCC=C[CH2] + C=C[O]; 51.1
- C-O: C#CCC=CC[O] + vinyl radical, [CH]=C; 100.7
- C-H: [C]#CCC=CCOC=C + hydrogen atom, [H]; 133.3
- C-H: C#C[CH]C=CCOC=C + hydrogen atom, [H]; 78.9
- C-H: C#CC[C]=CCOC=C + hydrogen atom, [H]; 110.7
- C-H: C#CCC=[C]COC=C + hydrogen atom, [H]; 111.1
- C-H: C#CCC=C[CH]OC=C + hydrogen atom, [H]; 83.3
- C-H: C#CCC=CCO[C]=C + hydrogen atom, [H]; 110.7
- C-H: [CH]=COCC=CCC#C + hydrogen atom, [H]; 113.8